## Binding of pairs of molecules, calculated (isolated molecules, best geometry found, against the relaxed molecules far apart, ±0.1 kcal/mol)

| pair | energy gained on contact (kcal/mol) |
| --- | --- |
| C[C@@H](C=O)CCl with c1cnc[nH]1 | 6.6 |
| OCO[SiH3] with CC=O (acetaldehyde) | 7.6 |
| C#C/C(C)=N/O with CC(C)=O (acetone) | 9.4 |
| NCC(N)=S with Clc1ccccc1 (chlorobenzene) | 7.1 |
| FCCl with OC=O | 6.1 |
| Oc1ccccn1 (2-hydroxypyridine) with S=C=S (carbon disulfide) | 3.0 |

22
C[C@@H](C=O)CCl and c1cnc[nH]1, energy gained on contact 6.6 kcal/mol
C -1.0833 1.0161 -3.1286
C -0.4015 0.1664 -2.0604
C 1.0086 0.6467 -1.8196
O 1.5452 0.7135 -0.7394
C -1.1987 0.0313 -0.7781
Cl -1.5132 1.6211 -0.0231
H -2.0570 0.5992 -3.3787
H -1.2299 2.0347 -2.7755
H -0.4853 1.0470 -4.0384
H -0.2809 -0.8498 -2.4603
H 1.5652 0.9311 -2.7294
H -0.6718 -0.5635 -0.0382
H -2.1692 -0.4131 -0.9772
C 1.4963 -1.3502 2.3915
C 0.8742 -1.7327 3.5478
N -0.0825 -0.8117 3.9084
C -0.0318 0.1128 2.9769
N 0.9067 -0.1626 2.0356
H 2.2845 -1.7927 1.8113
H 1.0590 -2.6111 4.1399
H -0.6493 0.9924 2.9280
H 1.1148 0.3751 1.2076

17
OCO[SiH3] and CC=O, energy gained on contact 7.6 kcal/mol
O -0.1212 -0.7179 1.3166
C 0.3224 0.1767 2.2868
O 1.0238 1.2648 1.7263
Si 2.0149 1.0481 0.4360
H -0.8664 -0.3200 0.8391
H -0.5044 0.6006 2.8556
H 0.9858 -0.3834 2.9450
H 2.9206 -0.1005 0.6391
H 1.2749 0.8449 -0.8257
H 2.7902 2.2936 0.3309
C -0.9610 -1.1105 -1.9748
C -1.9731 -0.1055 -1.5351
O -2.1123 0.2816 -0.3950
H -0.3366 -0.6680 -2.7518
H -1.4797 -1.9569 -2.4268
H -0.3455 -1.4431 -1.1445
H -2.6322 0.2954 -2.3216

21
C#C/C(C)=N/O and CC(C)=O, energy gained on contact 9.4 kcal/mol
C 2.4481 2.0862 -2.7795
C 2.3682 1.3538 -1.8233
C 2.3641 0.4775 -0.6932
C 3.6579 -0.0181 -0.1232
N 1.2060 0.1571 -0.2300
O 1.3209 -0.7042 0.8429
H 2.4947 2.7309 -3.6213
H 3.7586 -1.0869 -0.3101
H 4.4965 0.5053 -0.5712
H 3.6616 0.1221 0.9555
H 0.3950 -0.8295 1.1211
C -2.2248 -0.1238 -0.3695
C -2.2983 -0.6466 1.0361
C -3.6614 -0.7443 1.6614
O -1.3059 -0.9891 1.6528
H -1.1987 0.1123 -0.6369
H -2.6117 -0.8921 -1.0420
H -2.8633 0.7517 -0.4833
H -4.0655 0.2600 1.7934
H -3.6005 -1.2443 2.6223
H -4.3417 -1.2778 0.9981